Geometry (computed, isolated molecules, Å, at the energy minimum)

CC(=O)N[C@@H]1C[C@@H](NC(C)=O)C(=O)O1, C8H12N2O4

26
C8H12N2O4
C 0.5096 0.6266 -0.5712
H 3.5414 -3.0721 1.4727
H -4.3981 1.9444 -0.0730
C -2.4423 1.3973 -0.6847
H 1.4892 -2.5267 -0.8874
O -0.7041 0.2943 1.4642
N 1.5172 -1.6601 -0.3835
C -3.7079 2.1901 -0.8795
O 2.4305 -0.5584 1.3503
H 0.1647 0.9278 -1.5544
H -3.5291 3.2633 -0.8699
H 1.5547 0.8916 -0.4496
C 3.6068 -2.4882 0.5568
H -4.1622 1.8974 -1.8201
C -0.3140 1.3102 0.5307
C 0.3158 -0.8641 -0.3261
C -0.3342 -0.9382 1.0553
C 2.4843 -1.4858 0.5598
N -1.4751 2.0142 0.0622
H -1.7408 2.8404 0.5678
O -0.5279 -1.9229 1.7011
H 0.2849 2.0256 1.0867
H -0.4053 -1.2768 -1.0259
O -2.2846 0.2835 -1.1485
H 4.5534 -1.9546 0.5648
H 3.5733 -3.1587 -0.2986

Rotational constants (GHz): 1.777, 0.387, 0.382

CC(=O)N[C@H]1C[C@@H](NC(C)=O)C(=O)O1, C8H12N2O4

26
C8H12N2O4
H -0.3274 0.9995 -1.2902
O 0.4810 1.5613 1.7404
N 1.8577 1.6596 -0.1603
H -3.1765 -2.9589 -1.4766
H -1.3184 2.2857 -0.5993
O -3.6597 -0.8168 0.0319
H -3.0677 -3.4744 0.2019
C 2.2138 0.3542 -0.3284
C -1.2733 0.4692 0.5922
C 3.6482 0.1024 -0.7050
H 3.6717 -0.6198 -1.5161
H -1.5827 -3.2401 -0.7391
N -1.3979 -0.8716 0.1069
H 0.5735 3.1176 0.4421
H 2.5952 2.3397 -0.1167
C -0.4096 0.5327 1.8456
O 1.4116 -0.5529 -0.1805
H -0.5506 -1.3920 -0.0403
H -2.2794 0.7781 0.8752
C -2.5903 -2.8691 -0.5657
C -0.6319 1.4762 -0.3648
O -0.4787 -0.1501 2.8186
C 0.5820 2.0328 0.3955
H 4.1741 1.0061 -1.0029
C -2.6169 -1.4304 -0.1172
H 4.1523 -0.3390 0.1529

Rotational constants (GHz): 1.127, 0.460, 0.401

CC(=O)N[C@@H]1C[C@@H](O)C(=O)O1, C6H9NO4

20
C6H9NO4
H -1.4832 1.6854 -0.9282
H -3.2001 -1.2620 -1.5062
H -3.6424 -0.3388 -0.0757
H -3.2901 0.5114 -1.5909
O 1.2769 -0.0314 2.9414
H 1.2564 -1.6684 0.6323
H 1.1331 -0.4983 -1.4293
H 3.2529 -1.0850 1.7954
O 3.1375 -0.8165 0.8784
N -0.9243 0.8801 -0.7111
C 1.7486 -0.6978 0.6566
O 0.3565 1.1239 1.2565
C -1.5758 -0.3113 -0.5342
O -1.0183 -1.2805 -0.0574
C 0.3861 1.1225 -0.1806
C -3.0178 -0.3369 -0.9673
C 1.4655 0.1083 -0.5943
H 0.6529 2.1321 -0.4795
C 1.1127 0.1233 1.7675
H 2.3729 0.6401 -0.8732

Rotational constants (GHz): 2.170, 0.742, 0.715

CC(=O)N[C@@H]1C[C@@H](O)OC1=O, C6H9NO4

20
C6H9NO4
C 2.4654 -0.0425 -0.7122
C -1.6785 0.3466 1.1193
O -0.2554 -1.3032 -2.3888
H 3.7922 -1.4256 -0.5264
H 1.6076 0.5908 1.1797
O -1.0136 0.3303 2.1396
C -3.1406 0.7101 1.1055
C 0.2172 -0.4481 -0.1594
H -3.6736 0.0220 1.7572
C 0.5169 -0.8653 -1.5879
H -3.2518 1.7110 1.5155
H -3.5764 0.6790 0.1100
N -1.1257 0.0604 -0.0929
O 3.1117 -1.0287 0.0231
H 1.0681 1.5237 -0.2352
O 1.8181 -0.6233 -1.8627
H 3.1637 0.6884 -1.1135
H -1.7184 -0.1344 -0.8838
H 0.3311 -1.3264 0.4824
C 1.3420 0.5353 0.1305

Rotational constants (GHz): 2.068, 0.717, 0.569

CC(=O)N[C@@H]1C[C@@H](S(C)(=O)=O)OC1=O, C7H11NO5S

25
C7H11NO5S
H 1.5435 0.0905 1.4115
H -2.7197 -0.2223 3.9874
C 1.8741 0.4501 -3.7621
S -0.7947 -0.1248 2.7223
H -2.3511 -1.8067 3.2495
O -0.8905 1.2829 2.4527
C 0.9131 -0.3005 0.6168
O 0.1283 -0.6089 3.7060
C -1.0409 0.3128 -0.6447
H 2.3421 1.4307 -3.7192
H 0.2680 1.7231 0.2208
C 0.3767 0.7824 -0.3158
H 2.6199 -0.2991 -4.0136
N 1.1501 1.0188 -1.5045
H -3.0659 -0.4916 2.2523
H 1.3821 1.9643 -1.7451
C 1.2103 0.0574 -2.4710
O -1.4095 -0.6688 0.2334
C -2.4076 -0.7352 3.0806
C -0.3710 -0.9254 1.1629
O -1.7702 0.7180 -1.4908
H 1.4580 -1.0460 0.0465
H 1.1179 0.4472 -4.5443
O 0.7487 -1.0532 -2.2753
H -0.3117 -1.9959 1.3437

Rotational constants (GHz): 1.564, 0.360, 0.340